# Geometry and vibrations (computed, isolated molecules, Å, at the energy minimum)

## CC(=O)C/C=C\C(=O)CC(=O)O, C8H10O4

Vibrational wavenumbers, cm⁻¹: 19, 36, 49, 59, 100, 132, 154, 174, 277, 318, 334, 374, 408, 456, 488, 505, 586, 643, 664, 725, 771, 835, 844, 879, 892, 927, 964, 974, 1008, 1024, 1076, 1115, 1189, 1207, 1233, 1268, 1278, 1340, 1360, 1395, 1430, 1448, 1464, 1468, 1476, 1486, 1656, 1721, 1786, 1839, 3040, 3044, 3052, 3103, 3117, 3125, 3166, 3174, 3196, 3487
Zero-point energy: 4.672 eV
Entropy at 298.15 K (vibrations below 60 cm^-1 counted as 60): 473.8 J/(mol K)
Rotational constants (GHz): 1.884, 0.479, 0.420

22
C8H10O4
C 0.0777 -1.1099 -2.9680
C -0.8885 -0.6609 -1.9086
O -1.5887 -1.4288 -1.2936
C -0.9412 0.8487 -1.6752
C -1.5940 1.2246 -0.3855
C -1.1122 0.9692 0.8403
C 0.1551 0.2720 1.1021
O 0.8979 -0.1057 0.2021
C 0.4751 0.0080 2.5549
C 1.9178 -0.2915 2.9454
O 2.2794 -0.1680 4.0821
O 2.7291 -0.7268 1.9827
H 1.0913 -0.9207 -2.6137
H -0.0525 -2.1689 -3.1654
H -0.0629 -0.5348 -3.8833
H -1.4881 1.2806 -2.5158
H 0.0792 1.2278 -1.7232
H -2.5509 1.7269 -0.4431
H -1.6830 1.2736 1.7067
H -0.1165 -0.8665 2.8455
H 0.1262 0.8257 3.1816
H 2.2497 -0.6744 1.1319

## CC(=O)C/C=C/C(=O)CC(C)(C)C, C11H18O2

Vibrational wavenumbers, cm⁻¹: 29, 34, 41, 52, 99, 109, 140, 161, 196, 235, 256, 282, 289, 304, 311, 334, 383, 393, 434, 440, 465, 523, 551, 601, 671, 750, 801, 833, 876, 902, 920, 941, 953, 956, 966, 967, 1004, 1043, 1056, 1064, 1117, 1159, 1184, 1212, 1229, 1271, 1281, 1295, 1317, 1323, 1357, 1368, 1400, 1403, 1410, 1434, 1452, 1474, 1485, 1486, 1487, 1490, 1492, 1512, 1516, 1521, 1697, 1720, 1777, 3018, 3022, 3026, 3031, 3045, 3054, 3083, 3099, 3100, 3101, 3105, 3107, 3108, 3116, 3125, 3161, 3166, 3196
Zero-point energy: 7.309 eV
Entropy at 298.15 K (vibrations below 60 cm^-1 counted as 60): 523.1 J/(mol K)
Rotational constants (GHz): 1.306, 0.386, 0.327

31
C11H18O2
C -0.9326 -0.5874 -4.7519
C -0.4485 -0.1570 -3.3933
O -0.8712 0.8317 -2.8385
C 0.6163 -1.0363 -2.7559
C 0.8587 -0.6913 -1.3257
C 0.8285 -1.5839 -0.3320
C 1.0377 -1.2839 1.1033
O 1.0526 -2.2096 1.8973
C 1.2019 0.1408 1.5794
C -0.0959 0.7575 2.1518
C 0.1976 2.2229 2.4654
C -0.5024 0.0403 3.4367
C -1.2379 0.6777 1.1401
H -1.5038 -1.5111 -4.6516
H -1.5633 0.1835 -5.1823
H -0.0900 -0.7992 -5.4096
H 0.3415 -2.0856 -2.8746
H 1.5276 -0.8900 -3.3465
H 1.0389 0.3549 -1.1198
H 0.6381 -2.6321 -0.5345
H 1.5694 0.7800 0.7765
H 1.9549 0.1249 2.3684
H 0.4582 2.7726 1.5598
H 1.0265 2.3112 3.1694
H -0.6766 2.6995 2.9107
H -0.6959 -1.0165 3.2616
H 0.2850 0.1140 4.1882
H -1.4064 0.4958 3.8436
H -2.1202 1.1782 1.5410
H -0.9784 1.1554 0.1943
H -1.5105 -0.3570 0.9285

## CC(=O)C/C=C\C(=O)CC(C)(C)C, C11H18O2

Vibrational wavenumbers, cm⁻¹: 33, 40, 65, 80, 102, 147, 156, 183, 222, 241, 256, 285, 297, 318, 334, 352, 385, 394, 433, 446, 458, 485, 585, 668, 684, 746, 802, 844, 870, 893, 931, 942, 954, 958, 968, 977, 1000, 1022, 1050, 1059, 1073, 1124, 1190, 1222, 1232, 1246, 1263, 1272, 1318, 1340, 1348, 1393, 1403, 1411, 1435, 1441, 1460, 1476, 1480, 1486, 1487, 1490, 1494, 1513, 1517, 1524, 1657, 1729, 1780, 3020, 3023, 3030, 3038, 3042, 3045, 3094, 3097, 3098, 3100, 3102, 3106, 3111, 3118, 3124, 3163, 3166, 3188
Zero-point energy: 7.323 eV
Entropy at 298.15 K (vibrations below 60 cm^-1 counted as 60): 510.0 J/(mol K)
Rotational constants (GHz): 1.352, 0.507, 0.464

31
C11H18O2
C -1.1600 -0.4472 3.5421
C -1.1456 0.5689 2.4358
O -0.1495 1.1847 2.1331
C -2.4832 0.7905 1.7359
C -2.3614 1.3672 0.3605
C -1.6939 0.8081 -0.6582
C -0.9742 -0.4838 -0.5704
O -1.1248 -1.2396 0.3774
C -0.0165 -0.8242 -1.6843
C 1.4277 -0.3407 -1.4119
C 1.4722 1.1750 -1.2222
C 2.2705 -0.7234 -2.6260
C 1.9914 -1.0232 -0.1680
H -1.2607 -1.4328 3.0864
H -2.0189 -0.2950 4.1959
H -0.2365 -0.3948 4.1098
H -3.0618 1.4613 2.3758
H -3.0076 -0.1644 1.7106
H -2.8284 2.3276 0.1833
H -1.6396 1.3349 -1.6016
H -0.3628 -0.3815 -2.6210
H -0.0073 -1.9094 -1.7914
H 2.5078 1.5028 -1.1224
H 0.9374 1.4844 -0.3238
H 1.0395 1.6919 -2.0813
H 1.9041 -0.2311 -3.5284
H 2.2495 -1.8012 -2.7930
H 3.3085 -0.4242 -2.4753
H 1.9684 -2.1087 -0.2740
H 1.4284 -0.7563 0.7251
H 3.0275 -0.7160 -0.0187

## CC(=O)C/C=C/C(=O)CCc1ccccc1, C14H16O2

Vibrational wavenumbers, cm⁻¹: 15, 23, 29, 38, 64, 83, 107, 132, 147, 168, 211, 246, 301, 327, 358, 410, 411, 463, 495, 517, 521, 573, 623, 629, 640, 711, 755, 763, 776, 797, 859, 860, 872, 923, 956, 967, 972, 988, 1004, 1004, 1020, 1041, 1050, 1057, 1100, 1120, 1169, 1180, 1186, 1199, 1202, 1224, 1240, 1254, 1294, 1324, 1334, 1361, 1370, 1374, 1401, 1404, 1451, 1460, 1474, 1486, 1486, 1490, 1533, 1632, 1654, 1699, 1734, 1778, 3016, 3033, 3045, 3056, 3081, 3083, 3113, 3115, 3160, 3165, 3166, 3179, 3189, 3190, 3198, 3206
Zero-point energy: 7.223 eV
Entropy at 298.15 K (vibrations below 60 cm^-1 counted as 60): 544.3 J/(mol K)
Rotational constants (GHz): 1.170, 0.187, 0.183

32
C14H16O2
C -5.1394 -2.4578 -1.6731
C -4.0066 -1.4744 -1.5476
O -3.9847 -0.4316 -2.1604
C -2.8770 -1.8759 -0.6130
C -1.8943 -0.7777 -0.3854
C -1.4704 -0.4040 0.8254
C -0.5164 0.6975 1.0818
O -0.2286 0.9809 2.2298
C 0.0462 1.4767 -0.0902
C 1.2323 2.3572 0.2962
C 2.4887 1.5566 0.5199
C 3.2437 1.1251 -0.5723
C 4.3915 0.3625 -0.3914
C 4.8036 0.0211 0.8925
C 4.0605 0.4471 1.9875
C 2.9101 1.2076 1.8022
H -5.6590 -2.5392 -0.7178
H -4.7553 -3.4485 -1.9163
H -5.8328 -2.1265 -2.4392
H -2.3839 -2.7374 -1.0774
H -3.2959 -2.2378 0.3276
H -1.5413 -0.2673 -1.2719
H -1.8339 -0.8941 1.7213
H -0.7714 2.0833 -0.4903
H 0.3335 0.7846 -0.8833
H 0.9824 2.9172 1.1958
H 1.4045 3.0757 -0.5062
H 2.9327 1.3967 -1.5740
H 4.9657 0.0409 -1.2493
H 5.6972 -0.5695 1.0372
H 4.3752 0.1869 2.9886
H 2.3231 1.5244 2.6530

## CC(=O)C/C=C\C(=O)CCc1ccccc1, C14H16O2

Vibrational wavenumbers, cm⁻¹: 24, 41, 50, 63, 73, 81, 118, 137, 142, 182, 209, 290, 336, 353, 372, 414, 421, 452, 466, 495, 564, 575, 628, 649, 654, 712, 752, 763, 786, 814, 853, 864, 882, 917, 942, 959, 968, 992, 998, 1009, 1019, 1023, 1041, 1049, 1085, 1097, 1128, 1172, 1191, 1200, 1206, 1218, 1233, 1245, 1268, 1324, 1344, 1346, 1366, 1376, 1396, 1435, 1460, 1474, 1475, 1486, 1486, 1495, 1533, 1632, 1653, 1684, 1744, 1771, 3024, 3039, 3042, 3050, 3093, 3105, 3115, 3119, 3156, 3160, 3168, 3177, 3181, 3185, 3194, 3204
Zero-point energy: 7.232 eV
Entropy at 298.15 K (vibrations below 60 cm^-1 counted as 60): 534.6 J/(mol K)
Rotational constants (GHz): 0.625, 0.515, 0.348

32
C14H16O2
C 2.5433 1.5536 -1.9265
C 1.7014 0.3225 -2.1288
O 2.1824 -0.7896 -2.1532
C 0.2121 0.5644 -2.2743
C -0.5671 -0.7050 -2.3455
C -1.6504 -1.0054 -1.6198
C -2.2477 -0.1077 -0.5989
O -2.2779 1.1014 -0.7266
C -2.7790 -0.7846 0.6436
C -1.6710 -1.5637 1.3727
C -0.4745 -0.7035 1.6867
C -0.5662 0.3220 2.6297
C 0.5239 1.1387 2.9000
C 1.7276 0.9423 2.2283
C 1.8306 -0.0752 1.2878
C 0.7344 -0.8907 1.0187
H 2.3053 2.3105 -2.6733
H 3.5965 1.2948 -1.9732
H 2.3127 1.9770 -0.9477
H -0.1271 1.2072 -1.4627
H 0.0652 1.1494 -3.1889
H -0.1701 -1.4609 -3.0115
H -2.0839 -1.9948 -1.7076
H -3.5780 -1.4751 0.3612
H -3.1992 -0.0119 1.2845
H -1.3536 -2.4087 0.7611
H -2.0884 -1.9742 2.2932
H -1.4990 0.4826 3.1558
H 0.4366 1.9266 3.6350
H 2.5778 1.5748 2.4421
H 2.7599 -0.2424 0.7604
H 0.8233 -1.6742 0.2776

## CC(=O)C/C=C/C(=O)CCl, C7H9ClO2

Vibrational wavenumbers, cm⁻¹: 27, 38, 66, 76, 102, 139, 156, 231, 264, 308, 396, 464, 512, 523, 608, 629, 751, 815, 825, 875, 895, 952, 967, 1001, 1042, 1121, 1155, 1187, 1214, 1272, 1300, 1320, 1338, 1371, 1401, 1451, 1474, 1482, 1486, 1700, 1738, 1777, 3021, 3046, 3082, 3100, 3116, 3166, 3174, 3180, 3192
Zero-point energy: 4.000 eV
Entropy at 298.15 K (vibrations below 60 cm^-1 counted as 60): 454.4 J/(mol K)
Rotational constants (GHz): 2.013, 0.477, 0.427

19
C7H9ClO2
C -1.4623 -1.6312 -2.7379
C -0.4923 -1.1878 -1.6762
O 0.6925 -1.4239 -1.7410
C -1.0891 -0.4265 -0.5029
C -0.0513 0.0909 0.4324
C 0.0125 1.3620 0.8392
C 1.0485 1.8924 1.7432
O 1.0857 3.0730 2.0250
C 2.1039 0.9579 2.3095
Cl 1.3798 -0.1255 3.5289
H -0.9464 -2.2284 -3.4825
H -2.2734 -2.2066 -2.2917
H -1.9097 -0.7575 -3.2126
H -1.7235 0.3773 -0.8804
H -1.7549 -1.1224 0.0192
H 0.6750 -0.6317 0.7803
H -0.7041 2.1000 0.4996
H 2.5503 0.3326 1.5414
H 2.8588 1.5556 2.8062